## Computed dissociation curves (isolated molecules, molecules kept rigid in the shapes that they have in contact, zero with the same shapes far apart, ±0.004 eV)

### C#C/C=C/C and Clc1ccccc1 (chlorobenzene), C···Cl

distance (Å): interaction energy (eV)
3.40: -0.078
3.60: -0.155
3.80: -0.172
4.00: -0.162
4.20: -0.142
4.50: -0.109
4.80: -0.081
5.30: -0.049
5.80: -0.030
6.80: -0.014
7.80: -0.007
9.80: -0.002

### C1=CNCC1 and CNC(C)=O (N-methylacetamide), H···O

1.62: -0.115
1.82: -0.245
2.02: -0.274
2.22: -0.259
2.42: -0.227
2.72: -0.177
3.02: -0.134
3.52: -0.084
4.02: -0.054
5.02: -0.025
6.02: -0.013
8.02: -0.005

### O=C(F)C[SiH3] and c1ccccc1 (benzene), Si···C

3.31: -0.107
3.51: -0.194
3.71: -0.214
3.91: -0.202
4.11: -0.178
4.41: -0.139
4.71: -0.104
5.21: -0.064
5.71: -0.041
6.71: -0.018
7.71: -0.009
9.71: -0.003

### CC(C)N and N (ammonia), H···N

1.89: -0.062
2.09: -0.133
2.29: -0.149
2.49: -0.141
2.69: -0.123
2.99: -0.095
3.29: -0.071
3.79: -0.044
4.29: -0.027
5.29: -0.012
6.29: -0.006
8.29: -0.002

### CC(N)=O (acetamide) and CS(C)(=O)=O (dimethyl sulfone), H···O

1.52: -0.267
1.72: -0.511
1.92: -0.565
2.12: -0.534
2.32: -0.473
2.62: -0.372
2.92: -0.287
3.42: -0.187
3.92: -0.126
4.92: -0.065
5.92: -0.038
7.92: -0.017

### S (hydrogen sulfide) and CCl (chloromethane), S···Cl

3.51: -0.048
3.71: -0.095
3.91: -0.106
4.11: -0.100
4.31: -0.088
4.61: -0.067
4.91: -0.050
5.41: -0.030
5.91: -0.018
6.91: -0.007
7.91: -0.004
9.91: -0.001